Bond strengths (computed, isolated molecules, 298.15 K, some bonds left out, ±0.5 kcal/mol):

CNC1NC(OC(F)(F)F)CC1Cl

bond,radicals formed,bond dissociation enthalpy (kcal/mol)
C-F,CNC1NC(O[C](F)F)CC1Cl + fluorine atom ([F]),129.2
C-O,CNC1NC([O])CC1Cl + F[C](F)F,104.4
N-H,CNC1[N]C(OC(F)(F)F)CC1Cl + hydrogen atom ([H]),100.1
C-H,CNC1NC(OC(F)(F)F)[CH]C1Cl + hydrogen atom ([H]),98.1
N-H,C[N]C1NC(OC(F)(F)F)CC1Cl + hydrogen atom ([H]),97.7
C-O,CNC1N[CH]CC1Cl + [O]C(F)(F)F,96.9
C-H,CNC1N[C](OC(F)(F)F)CC1Cl + hydrogen atom ([H]),96.0
C-H,CNC1NC(OC(F)(F)F)C[C]1Cl + hydrogen atom ([H]),95.9
C-H,[CH2]NC1NC(OC(F)(F)F)CC1Cl + hydrogen atom ([H]),92.9
C-N,methyl radical ([CH3]) + [NH]C1NC(OC(F)(F)F)CC1Cl,83.4
C-Cl,CNC1[CH]CC(OC(F)(F)F)N1 + chlorine atom ([Cl]),82.6
C-N,C[NH] + FC(F)(F)OC1CC(Cl)[CH]N1,77.3

CNC1NCC(C#N)S1

bond,radicals formed,bond dissociation enthalpy (kcal/mol)
C-C,CNC1NC[CH]S1 + [C]#N,111.0
N-H,CNC1[N]CC(C#N)S1 + hydrogen atom ([H]),97.9
C-H,CNC1N[CH]C(C#N)S1 + hydrogen atom ([H]),95.0
N-H,C[N]C1NCC(C#N)S1 + hydrogen atom ([H]),94.8
C-H,[CH2]NC1NCC(C#N)S1 + hydrogen atom ([H]),93.8
C-H,CN[C]1NCC(C#N)S1 + hydrogen atom ([H]),91.0
C-H,CNC1NC[C](C#N)S1 + hydrogen atom ([H]),84.2
C-N,methyl radical ([CH3]) + N#CC1CNC([NH])S1,83.1
C-N,C[NH] + N#CC1CN[CH]S1,80.3

CNC1NCC(N)C1Cl

bond,radicals formed,bond dissociation enthalpy (kcal/mol)
N-H,CNC1NCC([NH])C1Cl + hydrogen atom ([H]),101.7
C-H,CNC1NCC(N)[C]1Cl + hydrogen atom ([H]),97.9
N-H,C[N]C1NCC(N)C1Cl + hydrogen atom ([H]),96.3
C-H,[CH2]NC1NCC(N)C1Cl + hydrogen atom ([H]),95.0
N-H,CNC1[N]CC(N)C1Cl + hydrogen atom ([H]),94.7
C-H,CNC1N[CH]C(N)C1Cl + hydrogen atom ([H]),92.6
C-H,CNC1NC[C](N)C1Cl + hydrogen atom ([H]),88.8
C-Cl,CNC1[CH]C(N)CN1 + chlorine atom ([Cl]),86.1
C-N,CNC1NC[CH]C1Cl + amino radical ([NH2]),85.0
C-N,methyl radical ([CH3]) + [NH]C1NCC(N)C1Cl,82.9
C-N,C[NH] + NC1CN[CH]C1Cl,74.4

CNC1NCCC1NOCOc1snc2c1C(S(C)(=O)=O)CC2

bond,radicals formed,bond dissociation enthalpy (kcal/mol)
C-O,CNC1NCCC1NOC[O] + CS(=O)(=O)C1CCc2ns[c]c21,104.5
C-H,[CH2]S(=O)(=O)C1CCc2nsc(OCONC3CCNC3NC)c21 + hydrogen atom ([H]),104.2
C-H,CNC1NC[CH]C1NOCOc1snc2c1C(S(C)(=O)=O)CC2 + hydrogen atom ([H]),99.6
C-H,CNC1NCCC1NO[CH]Oc1snc2c1C(S(C)(=O)=O)CC2 + hydrogen atom ([H]),98.5
C-H,CNC1NCCC1NOCOc1snc2c1C(S(C)(=O)=O)[CH]C2 + hydrogen atom ([H]),97.6
N-H,C[N]C1NCCC1NOCOc1snc2c1C(S(C)(=O)=O)CC2 + hydrogen atom ([H]),94.6
N-H,CNC1[N]CCC1NOCOc1snc2c1C(S(C)(=O)=O)CC2 + hydrogen atom ([H]),93.7
C-H,[CH2]NC1NCCC1NOCOc1snc2c1C(S(C)(=O)=O)CC2 + hydrogen atom ([H]),92.3
C-H,CNC1N[CH]CC1NOCOc1snc2c1C(S(C)(=O)=O)CC2 + hydrogen atom ([H]),91.8
C-H,CNC1NCCC1NOCOc1snc2c1[C](S(C)(=O)=O)CC2 + hydrogen atom ([H]),90.8
C-H,CNC1NCCC1NOCOc1snc2c1C(S(C)(=O)=O)C[CH]2 + hydrogen atom ([H]),90.4
C-H,CN[C]1NCCC1NOCOc1snc2c1C(S(C)(=O)=O)CC2 + hydrogen atom ([H]),89.9
N-H,CNC1NCCC1[N]OCOc1snc2c1C(S(C)(=O)=O)CC2 + hydrogen atom ([H]),87.9
C-N,methyl radical ([CH3]) + CS(=O)(=O)C1CCc2nsc(OCONC3CCNC3[NH])c21,81.6
C-N,C[NH] + CS(=O)(=O)C1CCc2nsc(OCONC3[CH]NCC3)c21,78.8
C-N,CNC1[CH]CCN1 + CS(=O)(=O)C1CCc2nsc(OCO[NH])c21,75.1
C-S,CNC1NCCC1NOCOc1snc2c1C([S](=O)=O)CC2 + methyl radical ([CH3]),70.6
C-O,[CH2]ONC1CCNC1NC + CS(=O)(=O)C1CCc2nsc([O])c21,64.4
C-S,CNC1NCCC1NOCOc1snc2c1[CH]CC2 + C[S](=O)=O,63.1
C-O,CNC1NCCC1N[O] + [CH2]Oc1snc2c1C(S(C)(=O)=O)CC2,62.7
N-O,CNC1NCCC1[NH] + CS(=O)(=O)C1CCc2nsc(OC[O])c21,57.3